# Computed isomers (isolated molecules, 298.15 K)

## C8H17NO (±0.8 kJ/mol)

| isomer | relative enthalpy (kJ/mol) |
| --- | --- |
| CC(C)(C)C/N=C\CCO | 25 |
| CC(C)(C)C/N=C/CCO | 0 |

## C8H10ClNO2 (±2 kJ/mol)

| isomer | relative enthalpy (kJ/mol) |
| --- | --- |
| ONC[C@H](O)c1ccccc1Cl | 208 |
| C=Cc1occ(C[C@H](O)Cl)c1N | 140 |
| OCCc1ccc(OCCl)cn1 | 108 |
| CO[C@](O)(CCl)c1ccncc1 | 89 |
| CC(C)Oc1cnc(O)c(Cl)c1 | 67 |
| N[C@](O)(Cl)COc1ccccc1 | 62 |
| CC(=O)N[C@H](Cl)Cc1ccco1 | 52 |
| NC(=O)[C@H](Cl)CCc1ccco1 | 44 |
| N[C@](O)(CO)c1ccc(Cl)cc1 | 41 |
| OC(O)(CCCl)c1ccncc1 | 40 |
| NCC(O)(O)c1ccc(Cl)cc1 | 19 |
| C=CC[C@H]1C(=O)NC(=O)[C@@H]1CCl | 0 |

## C14H18F3N3O4 (±1.4 kJ/mol)

| isomer | relative enthalpy (kJ/mol) |
| --- | --- |
| CC(=O)N[C@H](CO)[C@H]1C[C@@H]1Oc1cccc(NC(F)(F)F)c1NO | 33 |
| CC(=O)N[C@H](CO)[C@@H]1C[C@H]1Oc1cccc(NC(F)(F)F)c1NO | 28 |
| CC(=O)N[C@H](CO)[C@@H]1C[C@@H]1Oc1cccc(NC(F)(F)F)c1NO | 18 |
| CC(=O)N[C@H](CO)[C@H]1C[C@H]1Oc1cccc(NC(F)(F)F)c1NO | 0 |

## C10H11NO4S (±1.1 kJ/mol)

| isomer | relative enthalpy (kJ/mol) |
| --- | --- |
| CS(=O)(=O)/C(O)=C\C(=O)Cc1ccncc1 | 28 |
| CS(=O)(=O)/C(O)=C/C(=O)Cc1ccncc1 | 0 |

## C9H14O3 (±2 kJ/mol)

| isomer | relative enthalpy (kJ/mol) |
| --- | --- |
| CCCC(=O)/C=C/CC(=O)OC | 47 |
| CCC/C=C/C(=O)COC(C)=O | 42 |
| CCCC(=O)/C=C/COC(C)=O | 39 |
| CC(C)(C)/C(O)=C/C(=O)CC=O | 28 |
| CC(C)C/C=C/C(=O)CC(=O)O | 0 |

## C8H16O2Si (±0.9 kJ/mol)

| isomer | relative enthalpy (kJ/mol) |
| --- | --- |
| C=CO[C@H](/C=C/O)[Si](C)(C)C | 13 |
| C=CO[C@H](/C=C\O)[Si](C)(C)C | 0 |

## C5H8O3S (±0.8 kJ/mol)

| isomer | relative enthalpy (kJ/mol) |
| --- | --- |
| C=C[C@H]1O[C@H]1S(C)(=O)=O | 10 |
| C=C[C@H]1O[C@@H]1S(C)(=O)=O | 0 |

## C11H18N4O3 (±1.2 kJ/mol)

| isomer | relative enthalpy (kJ/mol) |
| --- | --- |
| C=CN1C[C@H](C=O)C[C@H]2[C@@H]1CN[C@@H]([N+](=O)[O-])N2C | 15 |
| C=CN1C[C@H](C=O)C[C@H]2[C@H]1CN[C@@H]([N+](=O)[O-])N2C | 5 |
| C=CN1C[C@H](C=O)C[C@H]2[C@@H]1CN[C@H]([N+](=O)[O-])N2C | 5 |
| C=CN1C[C@H](C=O)C[C@H]2[C@H]1CN[C@H]([N+](=O)[O-])N2C | 0 |